Reaction enthalpies from bond strengths (computed, gas phase, 298.15 K, bond dissociation enthalpies in kJ/mol, ±2 kJ/mol)

C#CCC(=O)CN + hydrogen peroxide, OO → NCO + carboxymethylacetylene, C#CCC(=O)O; broken C-C in C#CCC(=O)CN 327, O-O in hydrogen peroxide, OO 210; formed C-O in NCO 387, C-O in carboxymethylacetylene, C#CCC(=O)O 456; ΔH 537 - 843 = -306 kJ/mol

C#CCC(=O)COP(=O)(OC)OC + hydrogen chloride, Cl → COP(=O)(OC)OCC(=O)CCl + acetylene, C#C; broken C-C in C#CCC(=O)COP(=O)(OC)OC 496, Cl-H in hydrogen chloride, Cl 431; formed C-Cl in COP(=O)(OC)OCC(=O)CCl 320, C-H in acetylene, C#C 557; ΔH 927 - 877 = 50 kJ/mol

C#CCC(=O)CO[N+](=O)[O-] + methane, C → ethyl nitrate, CCO[N+](=O)[O-] + C#CCC=O; broken C-C in C#CCC(=O)CO[N+](=O)[O-] 346, C-H in methane, C 438; formed C-C in ethyl nitrate, CCO[N+](=O)[O-] 382, C-H in C#CCC=O 378; ΔH 784 - 760 = 24 kJ/mol